## Calculated bonds broken and formed (isolated molecules, 298.15 K, bond dissociation enthalpies in kcal/mol, ±0.6 kcal/mol)

COCNC(=O)c1cccc(S)c1 + ammonia (N) → COCN + NC(=O)c1cccc(S)c1; broken C-N in COCNC(=O)c1cccc(S)c1 94.8, N-H in ammonia (N) 107.2; formed C-N in COCN 87.9, N-H in NC(=O)c1cccc(S)c1 110.3; ΔH 202.0 - 198.2 = 3.8 kcal/mol

COCNC(=O)c1cccc(SC)c1 + ammonia (N) → COCNN + CSc1cccc(C=O)c1; broken N-C in COCNC(=O)c1cccc(SC)c1 96.9, N-H in ammonia (N) 107.2; formed N-N in COCNN 66.6, C-H in CSc1cccc(C=O)c1 91.1; ΔH 204.1 - 157.7 = 46.4 kcal/mol

COc1cccc(C(=O)NCC(C)(C)C)c1 + water (O) → methanol (CO) + CC(C)(C)CNC(=O)c1cccc(O)c1; broken C-O in COc1cccc(C(=O)NCC(C)(C)C)c1 65.9, O-H in water (O) 118.6; formed C-O in methanol (CO) 91.8, O-H in CC(C)(C)CNC(=O)c1cccc(O)c1 88.3; ΔH 184.5 - 180.1 = 4.4 kcal/mol